Reaction energies, computed (gas phase, 298.15 K, ±1.7 to 4 kJ/mol)

reaction,reaction enthalpy (kJ/mol),ΔG (kJ/mol)
OOC=CCl + hydrogen ([H][H]) → OOCCCl,-130,-94
OOC=CCl + hydrogen ([H][H]) → OC=CCl + water (O),-346,-353
C#CC1CCCC(Cl)N1 + water (O) → C#CC1CCCC(O)N1 + hydrogen chloride (Cl),21,24
C#CC1CCCC(Cl)N1 + chlorine (ClCl) → C#CC1(Cl)CCCC(Cl)N1 + hydrogen chloride (Cl),-119,-116
NCN1CCN(Cl)CC1 + chlorine (ClCl) → NCN1CCN(Cl)CC1Cl + hydrogen chloride (Cl),-141,-138
NCN1CCN(Cl)CC1 + chlorine (ClCl) → NC(Cl)N1CCN(Cl)CC1 + hydrogen chloride (Cl),-153,-151
COCCCCC#N + water (O) → COCCCCC(N)=O,-69,-24
COCCCCC#N + chlorine (ClCl) → COCCC(Cl)CC#N + hydrogen chloride (Cl),-123,-121
CCc1cccc2cc(OC(C)=O)[nH]c12 + chlorine (ClCl) → CCc1c(Cl)ccc2cc(OC(C)=O)[nH]c12 + hydrogen chloride (Cl),-125,-122
CCc1cccc2cc(OC(C)=O)[nH]c12 + nitric acid (O[N+](=O)[O-]) → CCc1cc([N+](=O)[O-])cc2cc(OC(C)=O)[nH]c12 + water (O),-138,-131
CS(=O)C1CC(=O)NC1=O + chlorine (ClCl) → CS(=O)C1(Cl)CC(=O)NC1=O + hydrogen chloride (Cl),-108,-104
CS(=O)C1CC(=O)NC1=O + chlorine (ClCl) → CS(=O)C1C(=O)NC(=O)C1Cl + hydrogen chloride (Cl),-100,-97
C#Cc1coc(C#N)n1 + water (O) → C#Cc1coc(C(N)=O)n1,-106,-60
C#Cc1coc(C#N)n1 + methane (C) → C#Cc1coc(C)n1 + hydrogen cyanide (C#N),-13,-16
COC(=O)C1CCCC(C(C)C)C1 + water (O) → CC(C)C1CCCC(C(=O)O)C1 + methanol (CO),20,16
COC(=O)C1CCCC(C(C)C)C1 + methane (C) → CC1CCCC(C(C)C)C1 + methyl formate (COC=O),38,30